## Calculated heats of reaction (isolated molecules, 298.15 K, machine-learned potential, ±0.6 kcal/mol)

reaction	reaction enthalpy (kcal/mol)
CCNc1c[nH]cn1 + chlorine (ClCl) ⇌ CCNc1nc[nH]c1Cl + hydrogen chloride (Cl)	-25.6